## Geometry and vibrations of C[C@]12CCC[C@H](C(=O)OCN)[C@@H](C(F)(F)F)C[C@@H]1SCNC2, C14H23F3N2O2S (calculated, isolated molecules, Å, at the energy minimum)

45
C14H23F3N2O2S
H -0.835 -0.795 -1.762
H 4.686 -0.714 -3.120
F -1.845 3.211 -1.218
H -4.449 0.917 2.932
H -4.379 0.078 1.377
H 0.850 -0.264 2.348
H 4.514 -1.632 -0.936
S -2.546 1.597 1.717
H 1.418 -0.775 0.157
O 2.884 -0.132 -2.457
C 0.252 -0.778 -1.697
C 2.221 0.746 -1.698
H 4.669 0.906 -2.369
H -0.079 -2.638 1.205
C 0.009 1.754 -1.139
H -2.965 -1.765 1.085
C -3.794 0.386 2.245
H 4.503 -0.118 -0.271
C -0.276 1.445 0.338
C -1.081 -0.786 1.468
H 0.617 -1.378 -2.528
C 0.727 0.661 -1.939
C 4.338 -0.124 -2.280
C -0.165 -0.509 2.660
H 0.679 2.615 -1.128
N -3.246 -0.789 2.867
C -2.365 -1.500 1.961
H -2.757 -0.535 3.716
C -0.429 -1.837 0.547
F -2.096 1.305 -2.192
H -2.029 0.231 -0.168
C 0.716 -1.422 -0.374
C -1.459 0.514 0.717
H -0.535 0.322 3.261
F -0.831 2.802 -3.071
H -1.207 -2.285 -0.080
N 4.798 -0.672 -1.060
C -1.199 2.263 -1.897
H 0.593 0.874 -3.003
O 2.761 1.494 -0.916
H 0.652 1.070 0.761
H -0.435 2.408 0.827
H 1.283 -2.321 -0.617
H -0.104 -1.396 3.293
H -2.064 -2.436 2.435

Harmonic vibrations (cm^-1): 26, 38, 46, 61, 74, 90, 113, 123, 147, 152, 172, 204, 216, 226, 233, 260, 273, 287, 296, 311, 321, 325, 339, 385, 417, 419, 433, 446, 458, 487, 508, 518, 545, 572, 598, 629, 665, 701, 714, 724, 776, 789, 798, 815, 819, 838, 848, 876, 885, 894, 922, 928, 952, 956, 982, 1008, 1013, 1025, 1046, 1066, 1078, 1118, 1133, 1158, 1160, 1171, 1174, 1181, 1189, 1214, 1222, 1227, 1232, 1251, 1266, 1285, 1288, 1290, 1305, 1316, 1329, 1349, 1358, 1365, 1375, 1382, 1387, 1397, 1401, 1404, 1416, 1422, 1427, 1445, 1470, 1482, 1490, 1492, 1496, 1504, 1506, 1506, 1514, 1523, 1670, 1769, 3005, 3016, 3030, 3038, 3050, 3051, 3054, 3055, 3068, 3071, 3073, 3074, 3081, 3099, 3110, 3115, 3116, 3121, 3135, 3176, 3522, 3543, 3638
Zero-point energy: 237.5 kcal/mol
Entropy at 298.15 K (vibrations below 60 cm^-1 counted as 60): 632.5 J/(mol K)
Rotational constants (GHz): 0.372, 0.193, 0.148